Vibrations of C[S@@](=O)C[C@@](O)(S)C#N, C4H7NO2S2 (calculated, isolated molecules, harmonic)

Harmonic vibrations (cm^-1): 51, 91, 152, 156, 185, 202, 218, 245, 288, 340, 372, 389, 419, 493, 582, 639, 688, 705, 718, 880, 889, 929, 954, 979, 1040, 1092, 1168, 1239, 1264, 1338, 1431, 1452, 1458, 1475, 2276, 2706, 3045, 3056, 3132, 3153, 3162, 3534
Zero-point energy: 291 kJ/mol
Entropy at 298.15 K (vibrations below 60 cm^-1 counted as 60): 426.3 J/(mol K)
Rotational constants (GHz): 1.906, 0.799, 0.714